Calculated effects of one substituent (gas phase, 298.15 K, from a machine-learned potential, ±2 kJ/mol):

Bond dissociation enthalpy:

{"substituent": "phenyl", "molecule": "CN(CF)C(=O)Cc1ccccc1", "product": "CN([C]=O)CF + [CH2]c1ccccc1", "bond_dissociation_enthalpy_kj_per_mol": 310.5}
{"substituent": "cyano", "molecule": "CN(CF)C(=O)CC#N", "product": "CN([C]=O)CF + [CH2]C#N", "bond_dissociation_enthalpy_kj_per_mol": 320.5}
{"substituent": "methylthio", "molecule": "CSCC(=O)N(C)CF", "product": "[CH2]SC + CN([C]=O)CF", "bond_dissociation_enthalpy_kj_per_mol": 329.3}
{"substituent": "acetoxy", "molecule": "CC(=O)OCC(=O)N(C)CF", "product": "[CH2]OC(C)=O + CN([C]=O)CF", "bond_dissociation_enthalpy_kj_per_mol": 347.0}
{"substituent": "cyclopropyl", "molecule": "CN(CF)C(=O)CC1CC1", "product": "CN([C]=O)CF + [CH2]C1CC1", "bond_dissociation_enthalpy_kj_per_mol": 347.2}
{"substituent": "isopropyl", "molecule": "CC(C)CC(=O)N(C)CF", "product": "[CH2]C(C)C + CN([C]=O)CF", "bond_dissociation_enthalpy_kj_per_mol": 362.3}
{"substituent": "H", "molecule": "CC(=O)N(C)CF", "product": "[CH3] + CN([C]=O)CF", "bond_dissociation_enthalpy_kj_per_mol": 364.5}
{"substituent": "methylsulfonyl", "molecule": "CN(CF)C(=O)CS(C)(=O)=O", "product": "CN([C]=O)CF + [CH2]S(C)(=O)=O", "bond_dissociation_enthalpy_kj_per_mol": 371.3}

Deprotonation enthalpy:

{"substituent": "carboxy", "molecule": "C=CC(OC(=O)CF)C(=O)O", "product": "C=CC(OC(=O)[CH-]F)C(=O)O", "deprotonation_enthalpy_kj_per_mol": 1440.1}
{"substituent": "4-cyanophenyl", "molecule": "C=CC(OC(=O)CF)c1ccc(C#N)cc1", "product": "C=CC(OC(=O)[CH-]F)c1ccc(C#N)cc1", "deprotonation_enthalpy_kj_per_mol": 1493.5}
{"substituent": "fluoro", "molecule": "C=CC(F)OC(=O)CF", "product": "C=CC(F)OC(=O)[CH-]F", "deprotonation_enthalpy_kj_per_mol": 1503.2}
{"substituent": "4-pyridyl", "molecule": "C=CC(OC(=O)CF)c1ccncc1", "product": "C=CC(OC(=O)[CH-]F)c1ccncc1", "deprotonation_enthalpy_kj_per_mol": 1506.0}
{"substituent": "4-methoxyphenyl", "molecule": "C=CC(OC(=O)CF)c1ccc(OC)cc1", "product": "C=CC(OC(=O)[CH-]F)c1ccc(OC)cc1", "deprotonation_enthalpy_kj_per_mol": 1526.5}
{"substituent": "cyclopropyl", "molecule": "C=CC(OC(=O)CF)C1CC1", "product": "C=CC(OC(=O)[CH-]F)C1CC1", "deprotonation_enthalpy_kj_per_mol": 1530.8}
{"substituent": "H", "molecule": "C=CCOC(=O)CF", "product": "C=CCOC(=O)[CH-]F", "deprotonation_enthalpy_kj_per_mol": 1538.6}

{"substituent": "cyano", "molecule": "N#Cc1cc2cccc(O)c2[nH]1", "product": "N#Cc1cc2cccc(O)c2[n-]1", "deprotonation_enthalpy_kj_per_mol": 1369.6}
{"substituent": "trifluoromethyl", "molecule": "Oc1cccc2cc(C(F)(F)F)[nH]c12", "product": "Oc1cccc2cc(C(F)(F)F)[n-]c12", "deprotonation_enthalpy_kj_per_mol": 1385.4}
{"substituent": "fluoro", "molecule": "Oc1cccc2cc(F)[nH]c12", "product": "Oc1cccc2cc(F)[n-]c12", "deprotonation_enthalpy_kj_per_mol": 1393.1}
{"substituent": "acetamido", "molecule": "CC(=O)Nc1cc2cccc(O)c2[nH]1", "product": "CC(=O)Nc1cc2cccc(O)c2[n-]1", "deprotonation_enthalpy_kj_per_mol": 1403.2}
{"substituent": "phenyl", "molecule": "Oc1cccc2cc(-c3ccccc3)[nH]c12", "product": "Oc1cccc2cc(-c3ccccc3)[n-]c12", "deprotonation_enthalpy_kj_per_mol": 1409.8}
{"substituent": "vinyl", "molecule": "C=Cc1cc2cccc(O)c2[nH]1", "product": "C=Cc1cc2cccc(O)c2[n-]1", "deprotonation_enthalpy_kj_per_mol": 1422.9}
{"substituent": "amino", "molecule": "Nc1cc2cccc(O)c2[nH]1", "product": "Nc1cc2cccc(O)c2[n-]1", "deprotonation_enthalpy_kj_per_mol": 1427.2}
{"substituent": "H", "molecule": "Oc1cccc2cc[nH]c12", "product": "Oc1cccc2cc[n-]c12", "deprotonation_enthalpy_kj_per_mol": 1435.9}